Computed conformers (gas phase, atoms numbered as in the SMILES, hydrogens last, ±0.4 kJ/mol)

**COc1ccc([C@H](C#N)CCN)cc1**

conformer: shape, energy above the lowest (kJ/mol)
1: C1-O2-C3-C4 180°; C5-C6-C7-C8 -141°; C6-C7-C10-C11 -61°; C7-C10-C11-N12 -59°; C10-C11-N12-H25 -69°, 0.0
2: C1-O2-C3-C4 -179°; C5-C6-C7-C8 37°; C6-C7-C10-C11 -173°; C7-C10-C11-N12 62°; C10-C11-N12-H25 -166°, 1.7
3: C1-O2-C3-C4 -1°; C5-C6-C7-C8 58°; C6-C7-C10-C11 -56°; C7-C10-C11-N12 -57°; C10-C11-N12-H25 87°, 6.7
4: C1-O2-C3-C4 0°; C5-C6-C7-C8 -160°; C6-C7-C10-C11 61°; C7-C10-C11-N12 179°; C10-C11-N12-H25 -70°, 6.9
5: C1-O2-C3-C4 -179°; C5-C6-C7-C8 -129°; C6-C7-C10-C11 -58°; C7-C10-C11-N12 -62°; C10-C11-N12-H25 -51°, 8.6

**Nc1ccsc1CCO**

1: H10-N1-C2-C3 -43°; S5-C6-C7-C8 -99°; C6-C7-C8-O9 -65°; C7-C8-O9-H18 65°, 0.0
2: H10-N1-C2-C3 -18°; S5-C6-C7-C8 100°; C6-C7-C8-O9 67°; C7-C8-O9-H18 -172°; hydrogen bond N1-H···O9 2.14 Å, 1.3
3: H10-N1-C2-C3 -160°; S5-C6-C7-C8 -95°; C6-C7-C8-O9 64°; C7-C8-O9-H18 -59°, 4.9
4: H10-N1-C2-C3 16°; S5-C6-C7-C8 -109°; C6-C7-C8-O9 -72°; C7-C8-O9-H18 -77°; hydrogen bond N1-H···O9 2.09 Å, 5.7
5: H10-N1-C2-C3 34°; S5-C6-C7-C8 97°; C6-C7-C8-O9 177°; C7-C8-O9-H18 179°, 9.0

**CN(CCN)C(=O)CC(F)(F)F**

1: C1-N2-C3-C4 -65°; N2-C3-C4-N5 -48°; C3-C4-N5-H20 -173°; C1-N2-C6-O7 166°; N2-C6-C8-C9 -86°, 0.0
2: C1-N2-C3-C4 105°; N2-C3-C4-N5 -56°; C3-C4-N5-H20 77°; C1-N2-C6-O7 176°; N2-C6-C8-C9 -86°, 0.7
3: C1-N2-C3-C4 70°; N2-C3-C4-N5 59°; C3-C4-N5-H20 -74°; C1-N2-C6-O7 2°; N2-C6-C8-C9 -178°, 0.9
4: C1-N2-C3-C4 -63°; N2-C3-C4-N5 -46°; C3-C4-N5-H20 -174°; C1-N2-C6-O7 165°; N2-C6-C8-C9 -178°, 1.5
5: C1-N2-C3-C4 -97°; N2-C3-C4-N5 64°; C3-C4-N5-H20 -166°; C1-N2-C6-O7 176°; N2-C6-C8-C9 -85°, 2.0

**Cc1ncc(C(=O)O)cn1**

1: C4-C5-C6-O7 0°; C5-C6-O8-H15 180°, 0.0
2: C4-C5-C6-O7 -164°; C5-C6-O8-H15 6°, 28.1